Conformers of NC(=O)[C@@H]1CCC[C@@H](ON=O)C1 (calculated, isolated molecules, atoms numbered as in the SMILES, hydrogens last, from a machine-learned potential, ±0.4 kJ/mol):

conformer	shape	energy above the lowest (kJ/mol)
1	H13-N1-C2-O3 1°; N1-C2-C4-C5 -113°; C7-C8-O9-N10 -89°; C8-O9-N10-O11 178°; C2 on C4 equatorial; O9 on C8 axial	0.0
2	H13-N1-C2-O3 1°; N1-C2-C4-C5 -114°; C7-C8-O9-N10 -145°; C8-O9-N10-O11 -177°; C2 on C4 equatorial; O9 on C8 axial	0.4
3	H13-N1-C2-O3 172°; N1-C2-C4-C5 -65°; C7-C8-O9-N10 -91°; C8-O9-N10-O11 178°; C2 on C4 axial; O9 on C8 equatorial	4.6
4	H13-N1-C2-O3 -171°; N1-C2-C4-C5 173°; C7-C8-O9-N10 -149°; C8-O9-N10-O11 -178°; C2 on C4 axial; O9 on C8 equatorial	6.5